**Reaction enthalpies from bond strengths (calculated, isolated molecules, 298.15 K, bond dissociation enthalpies in kcal/mol, ±0.6 kcal/mol)**

CN(C)C(O)C(=O)OCc1ccccc1 + OO → CN(C)C(O)O + O=C(O)OCc1ccccc1; broken C-C in CN(C)C(O)C(=O)OCc1ccccc1 87.9, O-O in OO 50.1; formed C-O in CN(C)C(O)O 99.4, C-O in O=C(O)OCc1ccccc1 111.5; ΔH 138.0 - 210.9 = -72.9 kcal/mol

CN(C)COC(=O)C(O)C#N + Cl → CN(C)CCl + N#CC(O)C(=O)O; broken C-O in CN(C)COC(=O)C(O)C#N 92.3, Cl-H in Cl 103.0; formed C-Cl in CN(C)CCl 81.9, O-H in N#CC(O)C(=O)O 114.2; ΔH 195.3 - 196.1 = -0.8 kcal/mol

CN(C)COC(=O)C(O)C(C)(C)C + ClCl → Cl + CN(C)COC(=O)C(O)C(C)(C)CCl; broken H-C in CN(C)COC(=O)C(O)C(C)(C)C 101.9, Cl-Cl in ClCl 57.8; formed H-Cl in Cl 103.0, C-Cl in CN(C)COC(=O)C(O)C(C)(C)CCl 84.4; ΔH 159.7 - 187.4 = -27.7 kcal/mol